Tautomeric equilibria, calculated (isolated molecules, 298.15 K, machine-learned potential, ±0.4 kcal/mol):

tautomer A: tautomer B, ΔH (A to B) (kcal/mol), ΔG (A to B) (kcal/mol)
- OC=CC(O)=Nc1cccc(C(F)(F)F)c1: O=CCC(=O)Nc1cccc(C(F)(F)F)c1, -9.7, -10.7
- O=CC=C(O)Nc1cccc(C(F)(F)F)c1: O=CCC(=O)Nc1cccc(C(F)(F)F)c1, -4.5, -5.6
- O=C(C=CO)Nc1cccc(C(F)(F)F)c1: O=CCC(=O)Nc1cccc(C(F)(F)F)c1, 1.8, 0.8
- O=CCC(O)=Nc1cccc(C(F)(F)F)c1: O=CCC(=O)Nc1cccc(C(F)(F)F)c1, -13.2, -13.2
- OC=CNC(O)=NCBr: O=CCNC(=O)NCBr, -20.7, -20.6
- OC=CN=C(O)NCBr: O=CCNC(=O)NCBr, -19.1, -19.4
- O=CCN=C(O)NCBr: O=CCNC(=O)NCBr, -15.9, -16.5
- O=C(NC=CO)NCBr: O=CCNC(=O)NCBr, -5.3, -6.0
- OCCC(O)=CCF: O=C(CCO)CCF, -10.2, -10.2
- OCC=C(O)CCF: O=C(CCO)CCF, -9.2, -9.4